Calculated positions (Å), a relaxed molecule. Atoms in the order of the SMILES, hydrogens last

COCC(=O)/C=C/OC(F)(F)F:

19
COCC(=O)/C=C/OC(F)(F)F
C -1.721 1.336 -2.952
O -1.065 0.880 -1.789
C -0.738 -0.480 -1.883
C -0.034 -0.967 -0.632
O 0.313 -2.130 -0.573
C 0.195 0.001 0.458
C 0.821 -0.425 1.552
O 1.053 0.439 2.592
C 1.714 -0.083 3.652
F 1.051 -1.100 4.198
F 1.848 0.869 4.548
F 2.919 -0.533 3.313
H -1.939 2.389 -2.808
H -1.084 1.214 -3.832
H -2.654 0.790 -3.114
H -1.633 -1.099 -2.020
H -0.071 -0.672 -2.732
H -0.141 1.019 0.353
H 1.165 -1.443 1.672

Double bonds: C4=O5, C6=C7